Conformers, calculated (gas phase, atoms numbered as in the SMILES, hydrogens last, ±0.4 kJ/mol):

CC[C@@]12CNCC[C@@]1(C(N)=O)NCC[C@H]2[C@@](O)(Cl)n1cncn1

conformer: shape | energy above the lowest (kJ/mol)
1: C1-C2-C3-C4 34°; C7-C8-C9-N10 84°; C8-C9-N10-H36 -178°; C14-C15-C16-O17 63°; C15-C16-O17-H44 -152°; hydrogen bond O17-H···N23 2.01 Å | 0.0
2: C1-C2-C3-C4 30°; C7-C8-C9-N10 85°; C8-C9-N10-H36 -179°; C14-C15-C16-O17 -174°; C15-C16-O17-H44 56° | 7.7
3: C1-C2-C3-C4 34°; C7-C8-C9-N10 88°; C8-C9-N10-H36 -174°; C14-C15-C16-O17 -172°; C15-C16-O17-H44 -165°; hydrogen bond O17-H···N23 2.01 Å | 8.3
4: C1-C2-C3-C4 30°; C7-C8-C9-N10 88°; C8-C9-N10-H36 -176°; C14-C15-C16-O17 -54°; C15-C16-O17-H44 -74°; hydrogen bond O17-H···N23 2.28 Å | 18.2
5: C1-C2-C3-C4 29°; C7-C8-C9-N10 88°; C8-C9-N10-H36 9°; C14-C15-C16-O17 -55°; C15-C16-O17-H44 177° | 20.6

CC[C@@]12CNCC[C@@]1(C(N)=O)NCC[C@H]2[C@](O)(Cl)n1cncn1

1: C1-C2-C3-C4 33°; C7-C8-C9-N10 86°; C8-C9-N10-H36 9°; C14-C15-C16-O17 62°; C15-C16-O17-H44 160°; hydrogen bond O17-H···N23 2.04 Å | 0.0
2: C1-C2-C3-C4 29°; C7-C8-C9-N10 73°; C8-C9-N10-H36 177°; C14-C15-C16-O17 176°; C15-C16-O17-H44 79°; C2 on C3 axial; C15 on C3 equatorial; C9 on C8 axial; N12 on C8 equatorial; C2 on C3 axial; C4 on C3 equatorial; C7 on C8 equatorial; C9 on C8 axial; C16 on C15 equatorial; hydrogen bond O17-H···N23 2.14 Å | 5.0
3: C1-C2-C3-C4 28°; C7-C8-C9-N10 69°; C8-C9-N10-H36 17°; C14-C15-C16-O17 60°; C15-C16-O17-H44 -156°; C2 on C3 axial; C15 on C3 equatorial; C9 on C8 axial; N12 on C8 equatorial; C2 on C3 axial; C4 on C3 equatorial; C7 on C8 equatorial; C9 on C8 axial; C16 on C15 equatorial | 22.7
4: C1-C2-C3-C4 32°; C7-C8-C9-N10 92°; C8-C9-N10-H36 22°; C14-C15-C16-O17 62°; C15-C16-O17-H44 158°; hydrogen bond O17-H···N23 2.03 Å | 26.7
5: C1-C2-C3-C4 -170°; C7-C8-C9-N10 58°; C8-C9-N10-H36 -22°; C14-C15-C16-O17 60°; C15-C16-O17-H44 -46°; C2 on C3 axial; C15 on C3 equatorial; C9 on C8 axial; N12 on C8 equatorial; C2 on C3 axial; C4 on C3 equatorial; C7 on C8 equatorial; C9 on C8 axial; C16 on C15 equatorial | 32.5

CC[C@@]12CNCC[C@]1(C(N)=O)NCC[C@@H]2[C@@](O)(Cl)n1cncn1

1: C1-C2-C3-C4 174°; C7-C8-C9-N10 -128°; C8-C9-N10-H36 -9°; C14-C15-C16-O17 -77°; C15-C16-O17-H44 -67°; hydrogen bond O17-H···N5 1.63 Å | 0.0
2: C1-C2-C3-C4 172°; C7-C8-C9-N10 -132°; C8-C9-N10-H36 -15°; C14-C15-C16-O17 -61°; C15-C16-O17-H44 -20°; hydrogen bond O17-H···N5 1.71 Å | 5.3
3: C1-C2-C3-C4 -29°; C7-C8-C9-N10 -132°; C8-C9-N10-H36 -5°; C14-C15-C16-O17 -82°; C15-C16-O17-H44 -66°; C2 on C3 equatorial; C15 on C3 axial; C9 on C8 axial; N12 on C8 equatorial; C2 on C3 axial; C4 on C3 equatorial; C7 on C8 axial; C9 on C8 equatorial; C16 on C15 axial; hydrogen bond O17-H···N5 1.61 Å | 6.7
4: C1-C2-C3-C4 33°; C7-C8-C9-N10 -27°; C8-C9-N10-H36 21°; C14-C15-C16-O17 -75°; C15-C16-O17-H44 -164°; C2 on C3 axial; C15 on C3 equatorial; C9 on C8 equatorial; N12 on C8 axial; C2 on C3 equatorial; C4 on C3 axial; C7 on C8 equatorial; C9 on C8 axial; C16 on C15 equatorial; hydrogen bond O17-H···N23 2.08 Å | 16.0

C#CCN[C@@H](C(=O)O)C(C)C

1: C2-C3-N4-C5 64°; C3-N4-C5-C6 93°; N4-C5-C6-O7 -168°; C5-C6-O8-H17 -1°; N4-C5-C9-C10 69°; hydrogen bond O8-H···N4 1.90 Å | 0.0
2: C2-C3-N4-C5 -54°; C3-N4-C5-C6 94°; N4-C5-C6-O7 22°; C5-C6-O8-H17 -177°; N4-C5-C9-C10 66° | 1.3
3: C2-C3-N4-C5 -59°; C3-N4-C5-C6 84°; N4-C5-C6-O7 42°; C5-C6-O8-H17 -178°; N4-C5-C9-C10 -171° | 4.2
4: C2-C3-N4-C5 -178°; C3-N4-C5-C6 64°; N4-C5-C6-O7 44°; C5-C6-O8-H17 -178°; N4-C5-C9-C10 -173° | 5.5
5: C2-C3-N4-C5 -54°; C3-N4-C5-C6 87°; N4-C5-C6-O7 -158°; C5-C6-O8-H17 178°; N4-C5-C9-C10 66° | 8.0